# Enthalpies of isomers (computed, gas phase, 298.15 K)

## C10H13N6P (±0.3 kcal/mol)

isomer,ΔH relative to the lowest isomer listed (kcal/mol)
C[C@H]1Nc2[nH]nnc2[C@@]1(C#N)C[P@@](C)CC#N,1.3
C[C@H]1Nc2[nH]nnc2[C@]1(C#N)C[P@](C)CC#N,0.3
C[C@H]1Nc2[nH]nnc2[C@@]1(C#N)C[P@](C)CC#N,0.0
C[C@H]1Nc2[nH]nnc2[C@]1(C#N)C[P@@](C)CC#N,0.0

## C10H12F3N3O3 (±0.3 kcal/mol)

isomer,ΔH relative to the lowest isomer listed (kcal/mol)
CNc1ccc([C@H](OC[C@H]2O[C@@H]2O)C(F)(F)F)nn1,2.2
CNc1ccc([C@H](OC[C@@H]2O[C@H]2O)C(F)(F)F)nn1,1.2
CNc1ccc([C@H](OC[C@@H]2O[C@@H]2O)C(F)(F)F)nn1,0.5
CNc1ccc([C@H](OC[C@H]2O[C@H]2O)C(F)(F)F)nn1,0.0

## C9H18FNS (±0.2 kcal/mol)

isomer,ΔH relative to the lowest isomer listed (kcal/mol)
CS[C@]1(C(C)(C)C)CCN[C@H]1F,0.5
CS[C@]1(C(C)(C)C)CCN[C@@H]1F,0.0

## C6H5ClOS (±0.4 kcal/mol)

isomer,ΔH relative to the lowest isomer listed (kcal/mol)
Clc1ccc([C@H]2CO2)s1,36.9
Cl[C@H]1O[C@@H]1c1cccs1,31.2
O=C(CCl)c1cccs1,5.3
O=C(Cl)Cc1cccs1,0.0

## C7H2F6N6O3 (±0.3 kcal/mol)

isomer,ΔH relative to the lowest isomer listed (kcal/mol)
FC(F)(F)Oc1n[nH]c(OC(F)(F)F)c1/C=N\c1nnno1,3.1
FC(F)(F)Oc1n[nH]c(OC(F)(F)F)c1/C=N/c1nnno1,0.0

## C12H24N2O (±0.7 kcal/mol)

isomer,ΔH relative to the lowest isomer listed (kcal/mol)
CC(=O)N[C@H]1CCCCC[C@H](N(C)C)C1,12.4
CC(C)[C@H]1C[C@@H](C(N)=O)CC[C@@H]1N(C)C,0.0

## C7H9NO2 (±0.2 kcal/mol)

isomer,ΔH relative to the lowest isomer listed (kcal/mol)
C=CO[C@H](/C=C/C#N)CO,0.5
C=CO[C@H](/C=C\C#N)CO,0.0

## C11H18N4S2 (±0.3 kcal/mol)

isomer,ΔH relative to the lowest isomer listed (kcal/mol)
Cc1nncnc1C[C@H]1SC[C@](C)(N(C)C)S1,0.2
Cc1nncnc1C[C@H]1SC[C@@](C)(N(C)C)S1,0.0